Enthalpies of homolysis (calculated, isolated molecules, 298.15 K, machine-learned potential, ±2 kJ/mol):

COC(=O)CC(C)CCN

bond: radicals formed | enthalpy of homolysis (kJ/mol)
C-H: [CH2]C(CCN)CC(=O)OC + hydrogen atom ([H]) | 426.2
C-O: methoxy radical (C[O]) + CC(C[C]=O)CCN | 416.9
C-H: [CH2]OC(=O)CC(C)CCN + hydrogen atom ([H]) | 416.2
N-H: COC(=O)CC(C)CC[NH] + hydrogen atom ([H]) | 415.5
C-H: COC(=O)CC(C)[CH]CN + hydrogen atom ([H]) | 414.6
C-H: COC(=O)C[C](C)CCN + hydrogen atom ([H]) | 404.1
C-C: CO[C]=O + [CH2]C(C)CCN | 393.6
C-H: COC(=O)[CH]C(C)CCN + hydrogen atom ([H]) | 391.7
C-H: COC(=O)CC(C)C[CH]N + hydrogen atom ([H]) | 384.1
C-C: COC(=O)C[CH]CCN + methyl radical ([CH3]) | 369.3
C-C: C[CH]CC(=O)OC + [CH2]CN | 367.7
C-O: methyl radical ([CH3]) + CC(CCN)CC([O])=O | 362.6
C-N: [CH2]CC(C)CC(=O)OC + amino radical ([NH2]) | 355.0
C-C: [CH2]C(=O)OC + C[CH]CCN | 351.4
C-C: [CH2]C(C)CC(=O)OC + [CH2]N | 341.4

C=CC(C#CC)OC=N

C-C: [C]#CC(C=C)OC=N + methyl radical ([CH3]) | 527.9
C-H: [CH]=CC(C#CC)OC=N + hydrogen atom ([H]) | 469.0
C-H: C=[C]C(C#CC)OC=N + hydrogen atom ([H]) | 462.3
C-C: C=C[CH]OC=N + [C]#CC | 439.6
C-H: C=CC(C#CC)O[C]=N + hydrogen atom ([H]) | 421.3
N-H: C=CC(C#CC)OC=[N] + hydrogen atom ([H]) | 413.3
C-O: C=CC([O])C#CC + [CH]=N | 412.9
C-H: [CH2]C#CC(C=C)OC=N + hydrogen atom ([H]) | 381.9
C-C: vinyl radical ([CH]=C) + CC#C[CH]OC=N | 365.7
C-H: C=C[C](C#CC)OC=N + hydrogen atom ([H]) | 323.7
C-O: C=C[CH]C#CC + N=C[O] | 239.3

C=C=CCN

N-H: C=C=CC[NH] + hydrogen atom ([H]) | 422.6
C-H: [CH]=C=CCN + hydrogen atom ([H]) | 377.1
C-H: C=C=[C]CN + hydrogen atom ([H]) | 373.2
C-H: C=C=C[CH]N + hydrogen atom ([H]) | 331.2
C-N: [CH2]C=C=C + amino radical ([NH2]) | 306.6
C-C: [CH]=C=C + [CH2]N | 304.3